## Calculated proton affinities of FC(F)(F)Oc1ccc(Oc2ccccc2)s1 (gas phase, 298.15 K, ±3 kJ/mol)

| ion formed | atom | proton affinity (kJ/mol) |
| --- | --- | --- |
| FC(F)(F)Oc1ccc([OH+]c2ccccc2)s1 | O | 740.6 |
| FC(F)(F)[OH+]c1ccc(Oc2ccccc2)s1 | O | 682.9 |